Calculated conformers (isolated molecules, atoms numbered as in the SMILES, hydrogens last, ±0.1 kcal/mol):

C#CCC(N)CC#C

conformer: shape | energy above the lowest (kcal/mol)
- 1: C2-C3-C4-N5 -63°; C3-C4-N5-H13 179°; C3-C4-C6-C7 -178° | 0.00
- 2: C2-C3-C4-N5 -63°; C3-C4-N5-H13 60°; C3-C4-C6-C7 179° | 0.07
- 3: C2-C3-C4-N5 -63°; C3-C4-N5-H13 172°; C3-C4-C6-C7 -64° | 0.22
- 4: C2-C3-C4-N5 175°; C3-C4-N5-H13 -54°; C3-C4-C6-C7 -64° | 0.41
- 5: C2-C3-C4-N5 176°; C3-C4-N5-H13 176°; C3-C4-C6-C7 -58° | 2.21

C#CC[C@@H](N)CC(=O)O

- 1: C2-C3-C4-N5 61°; C3-C4-N5-H14 -47°; C3-C4-C6-C7 -57°; C4-C6-C7-O8 140°; C6-C7-O9-H18 5°; hydrogen bond O9-H···N5 1.80 Å | 0.00
- 2: C2-C3-C4-N5 57°; C3-C4-N5-H14 54°; C3-C4-C6-C7 171°; C4-C6-C7-O8 -144°; C6-C7-O9-H18 -3°; hydrogen bond O9-H···N5 1.79 Å | 0.24
- 3: C2-C3-C4-N5 177°; C3-C4-N5-H14 -58°; C3-C4-C6-C7 175°; C4-C6-C7-O8 3°; C6-C7-O9-H18 -180° | 0.31
- 4: C2-C3-C4-N5 60°; C3-C4-N5-H14 58°; C3-C4-C6-C7 -65°; C4-C6-C7-O8 -6°; C6-C7-O9-H18 179°; hydrogen bond N5-H···O8 2.30 Å | 0.93
- 5: C2-C3-C4-N5 -64°; C3-C4-N5-H14 -179°; C3-C4-C6-C7 67°; C4-C6-C7-O8 8°; C6-C7-O9-H18 -179° | 1.45

C#CC[C@@H](N)CC(C)C

- 1: C2-C3-C4-N5 58°; C3-C4-N5-H14 -53°; C3-C4-C6-C7 178°; C4-C6-C7-C8 179° | 0.00
- 2: C2-C3-C4-N5 -60°; C3-C4-N5-H14 60°; C3-C4-C6-C7 176°; C4-C6-C7-C8 177° | 0.30
- 3: C2-C3-C4-N5 -63°; C3-C4-N5-H14 60°; C3-C4-C6-C7 54°; C4-C6-C7-C8 58° | 0.31
- 4: C2-C3-C4-N5 61°; C3-C4-N5-H14 -179°; C3-C4-C6-C7 61°; C4-C6-C7-C8 57° | 0.48
- 5: C2-C3-C4-N5 174°; C3-C4-N5-H14 -64°; C3-C4-C6-C7 179°; C4-C6-C7-C8 179° | 0.63

C#CC[C@@H](N)CC1CCC1

- 1: C2-C3-C4-N5 57°; C3-C4-N5-H15 -55°; C3-C4-C6-C7 170°; C4-C6-C7-C8 -171° | 0.00
- 2: C2-C3-C4-N5 62°; C3-C4-N5-H15 -60°; C3-C4-C6-C7 70°; C4-C6-C7-C8 170° | 0.29
- 3: C2-C3-C4-N5 175°; C3-C4-N5-H15 179°; C3-C4-C6-C7 174°; C4-C6-C7-C8 -168° | 0.54
- 4: C2-C3-C4-N5 -65°; C3-C4-N5-H15 62°; C3-C4-C6-C7 62°; C4-C6-C7-C8 174° | 0.56
- 5: C2-C3-C4-N5 56°; C3-C4-N5-H15 64°; C3-C4-C6-C7 173°; C4-C6-C7-C8 -177° | 0.72

C#CC[C@@H](N)CNC(C)=O

- 1: C2-C3-C4-N5 63°; C3-C4-N5-H15 -50°; C3-C4-C6-N7 -61°; C4-C6-N7-C8 108°; C6-N7-C8-C9 -176° | 0.00
- 2: C2-C3-C4-N5 57°; C3-C4-N5-H15 55°; C3-C4-C6-N7 178°; C4-C6-N7-C8 -147°; C6-N7-C8-C9 -179° | 0.29
- 3: C2-C3-C4-N5 57°; C3-C4-N5-H15 -62°; C3-C4-C6-N7 178°; C4-C6-N7-C8 -151°; C6-N7-C8-C9 180° | 0.31
- 4: C2-C3-C4-N5 -66°; C3-C4-N5-H15 -177°; C3-C4-C6-N7 59°; C4-C6-N7-C8 79°; C6-N7-C8-C9 -179° | 1.11
- 5: C2-C3-C4-N5 59°; C3-C4-N5-H15 59°; C3-C4-C6-N7 60°; C4-C6-N7-C8 -99°; C6-N7-C8-C9 -179° | 1.42